## Reaction energies (computed, gas phase, 298.15 K, ±3 kJ/mol)

| reaction | ΔH (kJ/mol) | ΔG (kJ/mol) | log10 K |
| --- | --- | --- | --- |
| O=Cc1cccc(OCF)c1 + nitric acid, O[N+](=O)[O-] -> O=Cc1cccc(OCF)c1[N+](=O)[O-] + water, O | -87 | -83 | 14.5 |
| O=Cc1cccc(OCF)c1 + hydrogen cyanide, C#N -> N#CC(O)c1cccc(OCF)c1 | -38 | 9 | -1.5 |
| O=Cc1cccc(OCF)c1 + methanol, CO -> COC(O)c1cccc(OCF)c1 | -37 | 17 | -2.9 |
| O=Cc1cccc(OCF)c1 + nitric acid, O[N+](=O)[O-] -> O=Cc1ccc([N+](=O)[O-])c(OCF)c1 + water, O | -98 | -93 | 16.3 |
| O=Cc1cccc(OCF)c1 + hydrogen, [H][H] -> OCc1cccc(OCF)c1 | -59 | -24 | 4.2 |
| O=Cc1cccc(OCF)c1 + methylamine, CN -> CN=Cc1cccc(OCF)c1 + water, O | -24 | -19 | 3.3 |
| O=Cc1cccc(OCF)c1 + hydroxylamine, NO -> ON=Cc1cccc(OCF)c1 + water, O | -53 | -47 | 8.2 |
| O=Cc1cccc(OCF)c1 + chlorine, ClCl -> O=Cc1cc(Cl)cc(OCF)c1 + hydrogen chloride, Cl | -119 | -116 | 20.4 |
| O=[N+]([O-])COc1cccc(-c2ccccc2)c1 + chlorine, ClCl -> O=[N+]([O-])COc1cccc(-c2ccc(Cl)cc2)c1 + hydrogen chloride, Cl | -122 | -120 | 21.0 |
| O=[N+]([O-])COc1cccc(-c2ccccc2)c1 + chlorine, ClCl -> O=[N+]([O-])C(Cl)Oc1cccc(-c2ccccc2)c1 + hydrogen chloride, Cl | -102 | -99 | 17.3 |
| O=[N+]([O-])COc1cccc(-c2ccccc2)c1 + nitric acid, O[N+](=O)[O-] -> O=[N+]([O-])COc1cccc(-c2cccc([N+](=O)[O-])c2)c1 + water, O | -125 | -118 | 20.7 |
| O=[N+]([O-])COc1cccc(-c2ccccc2)c1 + 3 hydrogen, [H][H] -> NCOc1cccc(-c2ccccc2)c1 + 2 water, O | -461 | -449 | 78.6 |
| O=[N+]([O-])COc1cccc(-c2ccccc2)c1 + chlorine, ClCl -> O=[N+]([O-])COc1cc(-c2ccccc2)ccc1Cl + hydrogen chloride, Cl | -114 | -112 | 19.7 |
| O=[N+]([O-])COc1cccc(-c2ccccc2)c1 + nitric acid, O[N+](=O)[O-] -> O=[N+]([O-])COc1cccc(-c2ccc([N+](=O)[O-])cc2)c1 + water, O | -127 | -120 | 21.0 |
| O=[N+]([O-])COc1cccc(C(F)(F)F)c1 + nitric acid, O[N+](=O)[O-] -> O=[N+]([O-])COc1cccc(C(F)(F)F)c1[N+](=O)[O-] + water, O | -79 | -73 | 12.7 |
| O=[N+]([O-])COc1cccc(C(F)(F)F)c1 + chlorine, ClCl -> O=[N+]([O-])C(Cl)Oc1cccc(C(F)(F)F)c1 + hydrogen chloride, Cl | -97 | -96 | 16.8 |
| O=[N+]([O-])COc1cccc(C(F)(F)F)c1 + methane, C -> Cc1cccc(OC[N+](=O)[O-])c1 + fluoroform, FC(F)F | 17 | 6 | -1.0 |
| O=[N+]([O-])COc1cccc(C(F)(F)F)c1 + 3 hydrogen, [H][H] -> NCOc1cccc(C(F)(F)F)c1 + 2 water, O | -467 | -455 | 79.7 |
| O=[N+]([O-])COc1cccc(C(F)(F)F)c1 + nitric acid, O[N+](=O)[O-] -> O=[N+]([O-])COc1cc(C(F)(F)F)ccc1[N+](=O)[O-] + water, O | -95 | -90 | 15.7 |
| O=[N+]([O-])COc1cccc(C(F)(F)F)c1 + chlorine, ClCl -> O=[N+]([O-])COc1cc(Cl)cc(C(F)(F)F)c1 + hydrogen chloride, Cl | -117 | -114 | 20.0 |
| O=[N+]([O-])COc1cccc(C(F)(F)F)c1 + chlorine, ClCl -> O=[N+]([O-])COc1ccc(Cl)c(C(F)(F)F)c1 + hydrogen chloride, Cl | -106 | -103 | 18.1 |
| O=[N+]([O-])COc1cccc(CO)c1 + nitric acid, O[N+](=O)[O-] -> O=[N+]([O-])COc1cccc(CO)c1[N+](=O)[O-] + water, O | -105 | -95 | 16.6 |
| O=[N+]([O-])COc1cccc(CO)c1 -> O=Cc1cccc(OC[N+](=O)[O-])c1 + hydrogen, [H][H] | 60 | 25 | -4.4 |
| O=[N+]([O-])COc1cccc(CO)c1 + chlorine, ClCl -> O=[N+]([O-])COc1cc(CO)ccc1Cl + hydrogen chloride, Cl | -114 | -111 | 19.5 |
| O=[N+]([O-])COc1cccc(CO)c1 + nitric acid, O[N+](=O)[O-] -> O=[N+]([O-])COc1ccc([N+](=O)[O-])c(CO)c1 + water, O | -107 | -99 | 17.3 |
| O=[N+]([O-])COc1cccc(CO)c1 + chlorine, ClCl -> O=[N+]([O-])COc1cccc(C(O)Cl)c1 + hydrogen chloride, Cl | -137 | -132 | 23.2 |
| O=[N+]([O-])COc1cccc(CO)c1 + 3 hydrogen, [H][H] -> NCOc1cccc(CO)c1 + 2 water, O | -462 | -450 | 78.8 |
| O=[N+]([O-])COc1cccc(CO)c1 + chlorine, ClCl -> O=[N+]([O-])COc1ccc(Cl)c(CO)c1 + hydrogen chloride, Cl | -123 | -119 | 20.9 |
| O=[N+]([O-])COc1cccc(CO)c1 + chlorine, ClCl -> O=[N+]([O-])C(Cl)Oc1cccc(CO)c1 + hydrogen chloride, Cl | -100 | -98 | 17.2 |
| O=[N+]([O-])COc1cccc(O)c1 + chlorine, ClCl -> O=[N+]([O-])C(Cl)Oc1cccc(O)c1 + hydrogen chloride, Cl | -101 | -99 | 17.4 |
| O=[N+]([O-])COc1cccc(O)c1 + chlorine, ClCl -> O=[N+]([O-])COc1cc(O)ccc1Cl + hydrogen chloride, Cl | -113 | -111 | 19.5 |
| O=[N+]([O-])COc1cccc(O)c1 + nitric acid, O[N+](=O)[O-] -> O=[N+]([O-])COc1cc(O)ccc1[N+](=O)[O-] + water, O | -108 | -101 | 17.7 |
| O=[N+]([O-])COc1cccc(O)c1 + nitric acid, O[N+](=O)[O-] -> O=[N+]([O-])COc1cccc(O)c1[N+](=O)[O-] + water, O | -110 | -101 | 17.8 |
| O=[N+]([O-])COc1cccc(O)c1 + chlorine, ClCl -> O=[N+]([O-])COc1cccc(O)c1Cl + hydrogen chloride, Cl | -117 | -114 | 20.0 |
| O=[N+]([O-])COc1cccc(O)c1 + 3 hydrogen, [H][H] -> NCOc1cccc(O)c1 + 2 water, O | -463 | -451 | 78.9 |
| O=[N+]([O-])COc1cccc(S)c1 + 3 hydrogen, [H][H] -> NCOc1cccc(S)c1 + 2 water, O | -463 | -452 | 79.1 |
| O=[N+]([O-])COc1cccc(S)c1 + chlorine, ClCl -> O=[N+]([O-])COc1cc(S)ccc1Cl + hydrogen chloride, Cl | -112 | -111 | 19.4 |
| O=[N+]([O-])COc1cccc(S)c1 + chlorine, ClCl -> O=[N+]([O-])COc1cc(S)cc(Cl)c1 + hydrogen chloride, Cl | -119 | -117 | 20.5 |
| O=[N+]([O-])COc1cccc(S)c1 + nitric acid, O[N+](=O)[O-] -> O=[N+]([O-])COc1cc(S)cc([N+](=O)[O-])c1 + water, O | -120 | -114 | 19.9 |
| O=[N+]([O-])COc1cccc(S)c1 + chlorine, ClCl -> O=[N+]([O-])C(Cl)Oc1cccc(S)c1 + hydrogen chloride, Cl | -101 | -99 | 17.3 |
| O=[N+]([O-])COc1cccc(S)c1 + nitric acid, O[N+](=O)[O-] -> O=[N+]([O-])COc1cc(S)ccc1[N+](=O)[O-] + water, O | -105 | -98 | 17.1 |
| O=[N+]([O-])COc1cccc([N+](=O)[O-])c1 + chlorine, ClCl -> O=[N+]([O-])COc1cc(Cl)cc([N+](=O)[O-])c1 + hydrogen chloride, Cl | -114 | -112 | 19.6 |
| O=[N+]([O-])COc1cccc([N+](=O)[O-])c1 + nitric acid, O[N+](=O)[O-] -> O=[N+]([O-])COc1cc([N+](=O)[O-])cc([N+](=O)[O-])c1 + water, O | -110 | -103 | 18.1 |
| O=[N+]([O-])COc1cccc([N+](=O)[O-])c1 + 3 hydrogen, [H][H] -> NCOc1cccc([N+](=O)[O-])c1 + 2 water, O | -469 | -456 | 80.0 |
| O=[N+]([O-])COc1cccc([N+](=O)[O-])c1 + nitric acid, O[N+](=O)[O-] -> O=[N+]([O-])COc1cc([N+](=O)[O-])ccc1[N+](=O)[O-] + water, O | -90 | -84 | 14.7 |
| O=[N+]([O-])COc1cccc([N+](=O)[O-])c1 + chlorine, ClCl -> O=[N+]([O-])COc1cccc([N+](=O)[O-])c1Cl + hydrogen chloride, Cl | -85 | -82 | 14.4 |
| O=[N+]([O-])COc1cccc([N+](=O)[O-])c1 + chlorine, ClCl -> O=[N+]([O-])c1cccc(OC(Cl)[N+](=O)[O-])c1 + hydrogen chloride, Cl | -98 | -95 | 16.7 |
| O=[N+]([O-])COc1cccc([N+](=O)[O-])c1 + 3 hydrogen, [H][H] -> Nc1cccc(OC[N+](=O)[O-])c1 + 2 water, O | -465 | -452 | 79.2 |
| O=[N+]([O-])c1cccc(OCC(F)(F)F)c1 + 3 hydrogen, [H][H] -> Nc1cccc(OCC(F)(F)F)c1 + 2 water, O | -462 | -449 | 78.6 |
| O=[N+]([O-])c1cccc(OCC(F)(F)F)c1 + methane, C -> CC(F)(F)F + COc1cccc([N+](=O)[O-])c1 | -8 | -15 | 2.6 |
| O=[N+]([O-])c1cccc(OCC(F)(F)F)c1 + chlorine, ClCl -> O=[N+]([O-])c1cccc(OC(Cl)C(F)(F)F)c1 + hydrogen chloride, Cl | -111 | -108 | 18.8 |
| O=[N+]([O-])c1cccc(OCC(F)(F)F)c1 + methane, C -> CCOc1cccc([N+](=O)[O-])c1 + fluoroform, FC(F)F | 12 | 4 | -0.7 |
| O=[N+]([O-])c1cccc(OCC(F)(F)F)c1 + nitric acid, O[N+](=O)[O-] -> O=[N+]([O-])c1ccc(OCC(F)(F)F)cc1[N+](=O)[O-] + water, O | -78 | -71 | 12.4 |
| O=[N+]([O-])c1cccc(OCC(F)(F)F)c1 + nitric acid, O[N+](=O)[O-] -> O=[N+]([O-])c1cc(OCC(F)(F)F)cc([N+](=O)[O-])c1 + water, O | -110 | -104 | 18.2 |
| O=[N+]([O-])c1cccc(OCC(F)(F)F)c1 + chlorine, ClCl -> O=[N+]([O-])c1ccc(Cl)c(OCC(F)(F)F)c1 + hydrogen chloride, Cl | -111 | -108 | 19.0 |
| O=[N+]([O-])c1cccc(OCC(F)(F)F)c1 + chlorine, ClCl -> O=[N+]([O-])c1cc(Cl)cc(OCC(F)(F)F)c1 + hydrogen chloride, Cl | -115 | -112 | 19.7 |
| O=[N+]([O-])c1cccc(OCC2CC2)c1 + 3 hydrogen, [H][H] -> Nc1cccc(OCC2CC2)c1 + 2 water, O | -455 | -442 | 77.5 |
| O=[N+]([O-])c1cccc(OCC2CC2)c1 + hydrogen, [H][H] -> CC(C)COc1cccc([N+](=O)[O-])c1 | -160 | -127 | 22.2 |
| O=[N+]([O-])c1cccc(OCC2CC2)c1 + chlorine, ClCl -> O=[N+]([O-])c1cc(OCC2CC2)ccc1Cl + hydrogen chloride, Cl | -91 | -89 | 15.6 |
| O=[N+]([O-])c1cccc(OCC2CC2)c1 + nitric acid, O[N+](=O)[O-] -> O=[N+]([O-])c1cccc(OCC2CC2)c1[N+](=O)[O-] + water, O | -70 | -63 | 11.1 |
| O=[N+]([O-])c1cccc(OCC2CC2)c1 + chlorine, ClCl -> O=[N+]([O-])c1cccc(OCC2(Cl)CC2)c1 + hydrogen chloride, Cl | -119 | -115 | 20.2 |
| O=[N+]([O-])c1cccc(OCC2CC2)c1 + nitric acid, O[N+](=O)[O-] -> O=[N+]([O-])c1ccc(OCC2CC2)cc1[N+](=O)[O-] + water, O | -83 | -76 | 13.3 |
| O=[N+]([O-])c1cccc(OCC2CC2)c1 + chlorine, ClCl -> O=[N+]([O-])c1cccc(OCC2CC2)c1Cl + hydrogen chloride, Cl | -84 | -82 | 14.3 |
| O=[N+]([O-])c1cccc(OCC2CC2)c1 + chlorine, ClCl -> O=[N+]([O-])c1cccc(OC(Cl)C2CC2)c1 + hydrogen chloride, Cl | -131 | -126 | 22.1 |
| O=[N+]([O-])c1cccc(OCCO)c1 -> C=COc1cccc([N+](=O)[O-])c1 + water, O | 37 | -10 | 1.8 |
| O=[N+]([O-])c1cccc(OCCO)c1 + chlorine, ClCl -> O=[N+]([O-])c1cccc(OCCO)c1Cl + hydrogen chloride, Cl | -85 | -83 | 14.5 |
| O=[N+]([O-])c1cccc(OCCO)c1 + nitric acid, O[N+](=O)[O-] -> O=[N+]([O-])c1cc(OCCO)cc([N+](=O)[O-])c1 + water, O | -114 | -108 | 18.8 |
| O=[N+]([O-])c1cccc(OCCO)c1 + chlorine, ClCl -> O=[N+]([O-])c1cc(OCCO)ccc1Cl + hydrogen chloride, Cl | -91 | -88 | 15.5 |
| O=[N+]([O-])c1cccc(OCCO)c1 + chlorine, ClCl -> O=[N+]([O-])c1cccc(OCC(O)Cl)c1 + hydrogen chloride, Cl | -130 | -126 | 22.1 |
| O=[N+]([O-])c1cccc(OCCO)c1 + methane, C -> CCOc1cccc([N+](=O)[O-])c1 + methanol, CO | 23 | 14 | -2.5 |
| O=[N+]([O-])c1cccc(OCCO)c1 + 3 hydrogen, [H][H] -> Nc1cccc(OCCO)c1 + 2 water, O | -458 | -445 | 78.0 |
| O=[N+]([O-])c1cccc(OCCO)c1 + chlorine, ClCl -> O=[N+]([O-])c1cccc(OC(Cl)CO)c1 + hydrogen chloride, Cl | -126 | -123 | 21.5 |
| O=[N+]([O-])c1cccc(OCCl)c1 + chlorine, ClCl -> O=[N+]([O-])c1cc(OCCl)ccc1Cl + hydrogen chloride, Cl | -91 | -88 | 15.5 |
| O=[N+]([O-])c1cccc(OCCl)c1 + nitric acid, O[N+](=O)[O-] -> O=[N+]([O-])c1ccc(OCCl)cc1[N+](=O)[O-] + water, O | -80 | -73 | 12.7 |
| O=[N+]([O-])c1cccc(OCCl)c1 + water, O -> O=[N+]([O-])c1cccc(OCO)c1 + hydrogen chloride, Cl | -2 | 0 | -0.0 |
| O=[N+]([O-])c1cccc(OCCl)c1 + nitric acid, O[N+](=O)[O-] -> O=[N+]([O-])c1cc(OCCl)cc([N+](=O)[O-])c1 + water, O | -112 | -106 | 18.5 |
| O=[N+]([O-])c1cccc(OCCl)c1 + 3 hydrogen, [H][H] -> Nc1cccc(OCCl)c1 + 2 water, O | -461 | -448 | 78.5 |
| O=[N+]([O-])c1cccc(OCCl)c1 + chlorine, ClCl -> O=[N+]([O-])c1cccc(OC(Cl)Cl)c1 + hydrogen chloride, Cl | -105 | -102 | 17.9 |
| O=[N+]([O-])c1cccc(OCCl)c1 + chlorine, ClCl -> O=[N+]([O-])c1cccc(OCCl)c1Cl + hydrogen chloride, Cl | -82 | -80 | 14.0 |
| O=[N+]([O-])c1cccc(OCF)c1 + nitric acid, O[N+](=O)[O-] -> O=[N+]([O-])c1cc(OCF)cc([N+](=O)[O-])c1 + water, O | -112 | -106 | 18.5 |
| O=[N+]([O-])c1cccc(OCF)c1 + chlorine, ClCl -> O=[N+]([O-])c1cccc(OCF)c1Cl + hydrogen chloride, Cl | -83 | -81 | 14.2 |
| O=[N+]([O-])c1cccc(OCF)c1 + 3 hydrogen, [H][H] -> Nc1cccc(OCF)c1 + 2 water, O | -461 | -448 | 78.5 |
| O=[N+]([O-])c1cccc(OCF)c1 + nitric acid, O[N+](=O)[O-] -> O=[N+]([O-])c1ccc([N+](=O)[O-])c(OCF)c1 + water, O | -91 | -85 | 15.0 |
| O=[N+]([O-])c1cccc(OCF)c1 + chlorine, ClCl -> O=[N+]([O-])c1cccc(OC(F)Cl)c1 + hydrogen chloride, Cl | -120 | -116 | 20.3 |
| O=[N+]([O-])c1cccc(OCF)c1 + chlorine, ClCl -> O=[N+]([O-])c1ccc(Cl)c(OCF)c1 + hydrogen chloride, Cl | -111 | -109 | 19.1 |